Computed conformers (isolated molecules, atoms numbered as in the SMILES, hydrogens last, machine-learned potential, ±0.1 kcal/mol)

C#CC[C@H]1C=C[C@H]([SiH3])C=C1:

conformer: shape, relative energy (kcal/mol)
1: C2-C3-C4-C5 62°, 0.00
2: C2-C3-C4-C5 -62°, 0.76

C#CC[C@H]1C=C[C@@H](c2ccc(N)cc2)C=C1:

1: C2-C3-C4-C5 174°; C6-C7-C8-C9 -114°; C10-C11-N12-H26 -156°, 0.00
2: C2-C3-C4-C5 -63°; C6-C7-C8-C9 -119°; C10-C11-N12-H26 27°, 0.15

C#CC[C@H]1C=C[C@H](c2ccco2)C=C1:

1: C2-C3-C4-C5 173°; C6-C7-C8-C9 -106°, 0.00
2: C2-C3-C4-C5 62°; C6-C7-C8-C9 -104°, 0.08
3: C2-C3-C4-C5 174°; C6-C7-C8-C9 116°, 0.36
4: C2-C3-C4-C5 -63°; C6-C7-C8-C9 117°, 0.91

C#CC[C@H]1C=C[C@@H](c2ccncc2)C=C1:

1: C2-C3-C4-C5 -63°; C6-C7-C8-C9 62°, 0.00
2: C2-C3-C4-C5 174°; C6-C7-C8-C9 65°, 0.09

C#CC[C@H]1C=C[C@H](c2ccncc2)C=C1:

1: C2-C3-C4-C5 174°; C6-C7-C8-C9 -64°, 0.00
2: C2-C3-C4-C5 -63°; C6-C7-C8-C9 118°, 0.56

C1=C[C@H](C2CC2)C=C[C@@H]1C1CC1:

1: C2-C3-C4-C5 82°; C8-C9-C10-C11 82°, 0.00
2: C2-C3-C4-C5 83°; C8-C9-C10-C11 -45°, 1.14
3: C2-C3-C4-C5 -40°; C8-C9-C10-C11 32°, 1.96